Calculated positions (Å), relaxed molecules. Atoms in the order of the SMILES, hydrogens last

atom x y z
C1 2.43 0.46 0.13
O2 1.68 0.73 1.30
C3 1.48 -0.42 2.09
C4 0.52 -1.43 1.53
C5 -0.50 -1.24 0.68
C6 -0.94 0.03 0.07
C7 -2.42 0.22 -0.18
C8 -1.49 0.00 -1.33
C9 -1.21 1.15 -2.24
Cl10 0.39 0.99 -3.03
H11 1.91 -0.25 -0.52
H12 3.41 0.05 0.40
H13 2.56 1.40 -0.39
H14 2.44 -0.91 2.27
H15 1.11 -0.06 3.05
H16 0.67 -2.44 1.89
H17 -1.09 -2.11 0.41
H18 -0.39 0.91 0.35
H19 -3.08 -0.59 0.09
H20 -2.83 1.21 -0.03
H21 -1.52 -0.97 -1.81
H22 -1.94 1.21 -3.05
H23 -1.20 2.08 -1.69

Bonds of each atom but hydrogen, with their lengths:
C1: O2 1.42, H11 1.09, H12 1.10, H13 1.08
O2: C1 1.42, C3 1.41
C3: O2 1.41, C4 1.50, H14 1.09, H15 1.09
C4: C3 1.50, C5 1.34, H16 1.08
C5: C4 1.34, C6 1.48, H17 1.09
C6: C5 1.48, C7 1.51, C8 1.50, H18 1.07
C7: C6 1.51, C8 1.50, H19 1.08, H20 1.08
C8: C6 1.50, C7 1.50, C9 1.49, H21 1.08
C9: C8 1.49, Cl10 1.79, H22 1.09, H23 1.08
Cl10: C9 1.79

Double bond: C4=C5

SMILES: COC/C=C\[C@@H]1C[C@H]1CCl


atom x y z
C1 0.12 0.31 -2.82
S2 0.19 1.54 -1.51
O3 -1.18 2.11 -1.40
C4 0.39 0.39 -0.18
C5 -0.53 0.32 0.77
C6 -0.45 -0.57 1.97
N7 0.82 -1.26 2.06
H8 1.06 -0.25 -2.83
H9 -0.72 -0.34 -2.62
H10 0.00 0.84 -3.76
H11 1.31 -0.19 -0.18
H12 -1.41 0.95 0.67
H13 -0.70 0.03 2.85
H14 -1.24 -1.32 1.89
H15 0.79 -1.96 2.79
H16 1.55 -0.61 2.31

Bonds of each atom but hydrogen, with their lengths:
C1: S2 1.80, H8 1.09, H9 1.08, H10 1.09
S2: C1 1.80, O3 1.49, C4 1.77
O3: S2 1.49
C4: S2 1.77, C5 1.32, H11 1.09
C5: C4 1.32, C6 1.50, H12 1.09
C6: C5 1.50, N7 1.45, H13 1.09, H14 1.09
N7: C6 1.45, H15 1.01, H16 1.01

Double bonds: S2=O3, C4=C5

SMILES: C[S@@](=O)/C=C/CN


atom x y z
C1 2.46 2.49 -0.22
C2 1.51 1.71 -0.76
C3 0.67 0.74 -0.04
C4 0.70 0.59 1.35
C5 -0.12 -0.35 1.97
C6 -0.98 -1.14 1.22
C7 -1.03 -1.02 -0.17
Si8 -2.15 -2.10 -1.19
C9 -0.20 -0.07 -0.78
H10 3.02 3.17 -0.84
H11 2.69 2.47 0.83
H12 1.34 1.77 -1.82
H13 1.35 1.20 1.95
H14 -0.09 -0.45 3.05
H15 -1.61 -1.86 1.73
H16 -1.50 -3.39 -1.52
H17 -3.38 -2.39 -0.44
H18 -2.47 -1.41 -2.46
H19 -0.22 0.05 -1.86

Bonds of each atom but hydrogen, with their lengths:
C1: C2 1.34, H10 1.08, H11 1.08
C2: C1 1.34, C3 1.47, H12 1.08
C3: C2 1.47, C4 1.40, C9 1.40
C4: C3 1.40, C5 1.39, H13 1.07
C5: C4 1.39, C6 1.39, H14 1.09
C6: C5 1.39, C7 1.40, H15 1.08
C7: C6 1.40, Si8 1.86, C9 1.40
Si8: C7 1.86, H16 1.48, H17 1.47, H18 1.48
C9: C3 1.40, C7 1.40, H19 1.09

Double bond: C1=C2
Aromatic bonds: C3:C4, C3:C9, C4:C5, C5:C6, C6:C7, C7:C9

SMILES: C=Cc1cccc([SiH3])c1


atom x y z
C1 -2.57 -0.54 2.66
C2 -2.15 -0.16 1.59
C3 -1.73 0.34 0.32
C4 -0.57 0.09 -0.31
C5 -0.32 0.73 -1.65
C6 0.80 1.73 -1.59
C7 1.94 1.62 -2.28
C8 0.54 -0.76 0.17
C9 0.32 -2.04 0.95
C10 0.95 -0.86 1.62
H11 -2.92 -0.89 3.60
H12 -2.45 0.99 -0.17
H13 -1.24 1.23 -1.99
H14 -0.08 -0.04 -2.38
H15 0.66 2.57 -0.92
H16 2.72 2.36 -2.20
H17 2.11 0.79 -2.95
H18 1.37 -0.79 -0.53
H19 -0.69 -2.28 1.22
H20 0.95 -2.88 0.69
H21 0.34 -0.32 2.33
H22 2.01 -0.88 1.83

Bonds of each atom but hydrogen, with their lengths:
C1: C2 1.21, H11 1.06
C2: C1 1.21, C3 1.43
C3: C2 1.43, C4 1.34, H12 1.09
C4: C3 1.34, C5 1.51, C8 1.48
C5: C4 1.51, C6 1.50, H13 1.10, H14 1.09
C6: C5 1.50, C7 1.34, H15 1.08
C7: C6 1.34, H16 1.08, H17 1.08
C8: C4 1.48, C9 1.51, C10 1.51, H18 1.09
C9: C8 1.51, C10 1.50, H19 1.07, H20 1.08
C10: C8 1.51, C9 1.50, H21 1.08, H22 1.08

Double bonds: C3=C4, C6=C7
Triple bond: C1#C2

SMILES: C#C/C=C(/CC=C)C1CC1